Computed bond strengths of NCNC[N+](=O)[O-] (isolated molecules, 298.15 K, ±0.4 kcal/mol)

bond: radicals formed | bond dissociation enthalpy (kcal/mol)
C-N: [CH2]NCN + O=[N+][O-] | 58.7
C-N: [CH2]N + [NH]C[N+](=O)[O-] | 82.0
C-N: [NH2] + [CH2]NC[N+](=O)[O-] | 83.6
C-H: NCN[CH][N+](=O)[O-] + [H] | 84.0
C-N: [NH]CN + [CH2][N+](=O)[O-] | 87.4
C-H: N[CH]NC[N+](=O)[O-] + [H] | 93.6
N-H: NC[N]C[N+](=O)[O-] + [H] | 101.7
N-H: [NH]CNC[N+](=O)[O-] + [H] | 102.8